Tautomeric equilibria (computed, gas phase, 298.15 K, machine-learned potential, ±0.02 eV)

tautomer A,tautomer B,ΔH (A to B) (eV),ΔG (A to B) (eV),B at equilibrium (%)
Cc1ncc(C=NO)cn1,C=c1ncc(=CNO)cn1,1.490,1.522,<1
Cc1ncc(C=NO)cn1,Cc1ncc(CN=O)cn1,0.778,0.768,<1
Cc1ncc(C=NO)cn1,C=C1N=CC(C=NO)=CN1,0.953,0.985,<1
Cc1ncc(C=NO)cn1,C=C1N=CC(CN=O)=CN1,1.805,1.808,<1
Sc1ccc2cc[nH]c2c1,SC1=CC=C2C=CN=C2C1,1.383,1.354,<1
Sc1ccc2cc[nH]c2c1,SC1=CC2=NC=CC2C=C1,1.673,1.690,<1
Sc1ccc2cc[nH]c2c1,S=C1C=Cc2cc[nH]c2C1,0.822,0.838,<1
Sc1ccc2cc[nH]c2c1,S=C1C=c2[nH]ccc2=CC1,1.184,1.189,<1
CC(=O)Oc1ncc(O)cn1,CC(=O)OC1=NCC(=O)C=N1,0.862,0.847,<1
CC(=O)Oc1ncc(O)cn1,C=C(O)Oc1ncc(O)cn1,1.018,1.062,<1
CC(=O)Oc1ncc(O)cn1,C=C(O)OC1=NCC(=O)C=N1,1.751,1.786,<1
CC(C)CN(C)C(=O)C[N+](=O)[O-],CC(C)CN(C)C(O)=C[N+](=O)[O-],0.173,0.225,<1
CC(C)CN(C)C(=O)C[N+](=O)[O-],CC(C)CN(C)C(O)=C=[N+]([O-])O,2.119,2.133,<1
CC(C)CN(C)C(=O)C[N+](=O)[O-],CC(C)CN(C)C(=O)C=[N+]([O-])O,0.393,0.417,<1
Cc1ccc(CC(=O)N(C)CN)cc1,Cc1ccc(C=C(O)N(C)CN)cc1,0.880,0.918,<1